Enthalpies of homolysis, computed (isolated molecules, 298.15 K, ±0.6 kcal/mol):

**C=CCC(C=C)NC=Cc1ccc(Cl)cc1**

bond	radicals formed	enthalpy of homolysis (kcal/mol)
C-C	[CH]=CNC(C=C)CC=C + Clc1cc[c]cc1	120.0
C-H	C=CCC(C=C)NC=Cc1c[c]c(Cl)cc1 + hydrogen atom, [H]	114.0
C-H	C=CCC(C=C)NC=Cc1[c]cc(Cl)cc1 + hydrogen atom, [H]	112.9
C-H	[CH]=CC(CC=C)NC=Cc1ccc(Cl)cc1 + hydrogen atom, [H]	111.8
C-H	[CH]=CCC(C=C)NC=Cc1ccc(Cl)cc1 + hydrogen atom, [H]	111.2
C-H	C=[C]CC(C=C)NC=Cc1ccc(Cl)cc1 + hydrogen atom, [H]	108.2
C-H	C=[C]C(CC=C)NC=Cc1ccc(Cl)cc1 + hydrogen atom, [H]	107.5
C-H	C=CCC(C=C)N[C]=Cc1ccc(Cl)cc1 + hydrogen atom, [H]	106.1
C-H	C=CCC(C=C)NC=[C]c1ccc(Cl)cc1 + hydrogen atom, [H]	106.0
C-C	vinyl radical, [CH]=C + [CH2]C(C=C)NC=Cc1ccc(Cl)cc1	102.4
C-N	C=CCC([NH])C=C + [CH]=Cc1ccc(Cl)cc1	101.7
C-Cl	C=CCC(C=C)NC=Cc1cc[c]cc1 + chlorine atom, [Cl]	97.5
C-C	C=CC[CH]NC=Cc1ccc(Cl)cc1 + vinyl radical, [CH]=C	91.3
C-H	C=C[CH]C(C=C)NC=Cc1ccc(Cl)cc1 + hydrogen atom, [H]	88.0
N-H	C=CCC(C=C)[N]C=Cc1ccc(Cl)cc1 + hydrogen atom, [H]	80.8
C-H	C=CC[C](C=C)NC=Cc1ccc(Cl)cc1 + hydrogen atom, [H]	78.2
C-C	allyl radical, [CH2]C=C + C=C[CH]NC=Cc1ccc(Cl)cc1	53.9
C-N	C=C[CH]CC=C + [NH]C=Cc1ccc(Cl)cc1	53.6

**C=CC1CCC(C(C)(C)C)C1**

bond	radicals formed	enthalpy of homolysis (kcal/mol)
C-H	[CH]=CC1CCC(C(C)(C)C)C1 + hydrogen atom, [H]	111.5
C-H	C=[C]C1CCC(C(C)(C)C)C1 + hydrogen atom, [H]	108.0
C-H	[CH2]C(C)(C)C1CCC(C=C)C1 + hydrogen atom, [H]	101.8
C-C	vinyl radical, [CH]=C + CC(C)(C)C1C[CH]CC1	97.7
C-H	C=CC1[CH]CC(C(C)(C)C)C1 + hydrogen atom, [H]	96.8
C-H	C=CC1[CH]C(C(C)(C)C)CC1 + hydrogen atom, [H]	96.4
C-H	C=CC1C[CH]C(C(C)(C)C)C1 + hydrogen atom, [H]	96.0
C-H	C=CC1CC[C](C(C)(C)C)C1 + hydrogen atom, [H]	94.5
C-C	C=CC1CCC([C](C)C)C1 + methyl radical, [CH3]	86.8
C-C	C=CC1C[CH]CC1 + tert-butyl radical, C[C](C)C	82.1
C-H	C=C[C]1CCC(C(C)(C)C)C1 + hydrogen atom, [H]	81.4

**C[Si](C)(C)C1CCO1**

bond	radicals formed	enthalpy of homolysis (kcal/mol)
C-H	[CH2][Si](C)(C)C1CCO1 + hydrogen atom, [H]	101.4
C-H	C[Si](C)(C)C1[CH]CO1 + hydrogen atom, [H]	99.2
C-H	C[Si](C)(C)C1C[CH]O1 + hydrogen atom, [H]	94.2
C-Si	methyl radical, [CH3] + C[Si](C)C1CCO1	92.3
C-H	C[Si](C)(C)[C]1CCO1 + hydrogen atom, [H]	87.8
C-Si	C[Si](C)C + [CH]1CCO1	83.0

**CC(C)c1cc(N(C)C)cc([N+](=O)[O-])c1**

bond	radicals formed	enthalpy of homolysis (kcal/mol)
C-H	CC(C)c1[c]c([N+](=O)[O-])cc(N(C)C)c1 + hydrogen atom, [H]	115.8
C-H	CC(C)c1cc(N(C)C)[c]c([N+](=O)[O-])c1 + hydrogen atom, [H]	114.4
C-H	CC(C)c1[c]c(N(C)C)cc([N+](=O)[O-])c1 + hydrogen atom, [H]	111.3
C-H	[CH2]C(C)c1cc(N(C)C)cc([N+](=O)[O-])c1 + hydrogen atom, [H]	101.6
C-C	isopropyl radical, C[CH]C + CN(C)c1c[c]cc([N+](=O)[O-])c1	101.6
C-N	CC(C)c1c[c]cc([N+](=O)[O-])c1 + C[N]C	96.2
C-H	[CH2]N(C)c1cc(C(C)C)cc([N+](=O)[O-])c1 + hydrogen atom, [H]	90.4
C-H	C[C](C)c1cc(N(C)C)cc([N+](=O)[O-])c1 + hydrogen atom, [H]	87.2
C-C	methyl radical, [CH3] + C[CH]c1cc(N(C)C)cc([N+](=O)[O-])c1	77.1
C-N	CC(C)c1c[c]cc(N(C)C)c1 + O=[N+][O-]	74.8
C-N	C[N]c1cc(C(C)C)cc([N+](=O)[O-])c1 + methyl radical, [CH3]	71.5

**COc1ccc(Cc2ccccc2)s1**

bond	radicals formed	enthalpy of homolysis (kcal/mol)
C-H	COc1[c]cc(Cc2ccccc2)s1 + hydrogen atom, [H]	116.0
C-H	COc1c[c]c(Cc2ccccc2)s1 + hydrogen atom, [H]	114.8
C-H	COc1ccc(Cc2[c]cccc2)s1 + hydrogen atom, [H]	112.9
C-H	COc1ccc(Cc2cc[c]cc2)s1 + hydrogen atom, [H]	112.9
C-H	COc1ccc(Cc2c[c]ccc2)s1 + hydrogen atom, [H]	112.4
C-O	methoxy radical, C[O] + [c]1ccc(Cc2ccccc2)s1	102.2
C-H	[CH2]Oc1ccc(Cc2ccccc2)s1 + hydrogen atom, [H]	98.2
C-C	COc1cc[c]s1 + benzyl radical, [CH2]c1ccccc1	95.9
C-C	[CH2]c1ccc(OC)s1 + phenyl radical, [c]1ccccc1	87.0
C-H	COc1ccc([CH]c2ccccc2)s1 + hydrogen atom, [H]	79.7
C-O	methyl radical, [CH3] + [O]c1ccc(Cc2ccccc2)s1	47.8